A distorted molecule: calculated positions (Å), relaxed positions (Å), forces (kcal/mol/Å, ±0.2) and work on the way back, half of force times distance (kcal/mol); atoms in the order of the SMILES, hydrogens last

## C=C[C@@H](S/C=C/c1ccc(N)cc1)c1ccco1

Positions:
C1 2.868 -0.880 -3.779
C2 2.330 -0.591 -2.519
C3 2.942 0.095 -1.355
S4 2.215 1.458 -0.743
C5 0.719 1.020 -0.237
C6 -0.313 1.609 -0.426
C7 -1.540 1.387 0.275
C8 -2.880 1.961 -0.387
C9 -4.149 1.510 0.193
C10 -4.022 0.523 1.347
N11 -5.479 0.379 1.985
C12 -3.009 0.348 1.940
C13 -1.786 0.640 1.350
C14 3.128 -0.979 -0.115
C15 2.580 -2.118 0.109
C16 2.809 -2.537 1.393
C17 3.630 -1.562 1.862
O18 3.818 -0.455 0.960
H19 3.891 -0.586 -3.824
H20 2.410 -1.166 -4.453
H21 1.282 -0.960 -2.194
H22 3.999 0.321 -1.874
H23 0.909 0.182 0.555
H24 -0.578 2.448 -1.146
H25 -2.860 2.479 -1.145
H26 -4.931 2.047 -0.223
H27 -5.540 0.157 2.942
H28 -6.200 0.925 1.601
H29 -3.203 -0.473 2.858
H30 -0.936 0.160 1.756
H31 1.839 -2.722 -0.767
H32 2.558 -3.409 1.777
H33 4.124 -1.230 2.566

Relaxed positions:
C1 2.877 -0.752 -3.709
C2 2.292 -0.537 -2.533
C3 3.004 0.028 -1.344
S4 2.244 1.631 -0.852
C5 0.743 1.061 -0.163
C6 -0.430 1.661 -0.413
C7 -1.704 1.333 0.228
C8 -2.890 1.842 -0.308
C9 -4.127 1.534 0.239
C10 -4.217 0.703 1.355
N11 -5.458 0.339 1.879
C12 -3.036 0.199 1.909
C13 -1.806 0.514 1.358
C14 3.030 -0.930 -0.209
C15 2.456 -2.146 -0.014
C16 2.824 -2.557 1.310
C17 3.591 -1.559 1.809
O18 3.728 -0.558 0.898
H19 3.926 -0.537 -3.865
H20 2.319 -1.142 -4.548
H21 1.238 -0.748 -2.396
H22 4.024 0.305 -1.615
H23 0.825 0.236 0.535
H24 -0.457 2.451 -1.155
H25 -2.841 2.490 -1.175
H26 -5.030 1.937 -0.202
H27 -5.437 0.076 2.850
H28 -6.196 0.997 1.693
H29 -3.087 -0.437 2.783
H30 -0.911 0.127 1.825
H31 1.854 -2.682 -0.725
H32 2.556 -3.468 1.813
H33 4.096 -1.412 2.745

Forces:
C1 151.3 145.6 351.2
C2 -59.3 -44.5 -37.1
C3 110.9 -117.4 -21.1
S4 44.7 122.5 -26.4
C5 182.0 -176.5 92.3
C6 -226.1 147.7 -53.9
C7 -129.3 35.5 -52.9
C8 -7.7 -191.0 249.2
C9 155.8 -18.3 0.4
C10 -408.3 157.6 -149.4
N11 96.2 -31.9 -49.0
C12 209.6 -142.1 190.9
C13 48.5 -18.3 24.1
C14 39.6 152.6 -83.6
C15 -120.0 -109.7 -118.7
C16 64.3 84.4 8.7
C17 -79.5 -6.5 -132.1
O18 -40.2 -85.4 -14.5
H19 14.6 3.4 -16.8
H20 -178.9 -122.6 -262.5
H21 30.9 14.6 -29.3
H22 -40.8 5.1 47.5
H23 -31.8 27.0 -28.9
H24 37.1 -23.8 11.0
H25 6.9 127.8 -173.3
H26 -50.6 1.5 -5.0
H27 2.7 -0.8 21.3
H28 -9.6 15.6 -9.2
H29 32.3 56.9 -46.5
H30 20.1 -8.0 17.9
H31 57.7 45.3 66.4
H32 -23.8 -82.6 46.8
H33 100.9 36.2 182.6

Work:
C1 22.3
C2 0.2
C3 7.3
S4 12.7
C5 2.0
C6 16.7
C7 10.9
C8 21.2
C9 1.5
C10 53.4
N11 4.2
C12 4.8
C13 0.8
C14 5.7
C15 16.3
C16 -0.7
C17 5.0
O18 6.7
H19 0.7
H20 19.1
H21 3.8
H22 5.6
H23 2.4
H24 2.2
H25 3.4
H26 2.4
H27 -0.8
H28 0.1
H29 4.6
H30 1.0
H31 2.7
H32 3.3
H33 11.6

Sum of the work: 253.1 kcal/mol. Energy above the relaxed shape: 249.0 kcal/mol